Tautomeric equilibria, computed (gas phase, 298.15 K, machine-learned potential, ±3 kJ/mol)

{"tautomer_a": "COC1=C(O)OC(N)C1", "tautomer_b": "COC1CC(N)OC1=O", "delta_h_a_to_b_kj_per_mol": -113, "delta_g_a_to_b_kj_per_mol": -109}
{"tautomer_a": "COC(=O)c1nc(C2CC2)cc(=O)[nH]1", "tautomer_b": "COC(=O)c1nc(O)cc(C2CC2)n1", "delta_h_a_to_b_kj_per_mol": 6, "delta_g_a_to_b_kj_per_mol": 6}
{"tautomer_a": "COC(=O)c1nc(=O)cc(C2CC2)[nH]1", "tautomer_b": "COC(=O)c1nc(O)cc(C2CC2)n1", "delta_h_a_to_b_kj_per_mol": -28, "delta_g_a_to_b_kj_per_mol": -26}
{"tautomer_a": "COC(=O)C1=NC(=O)CC(C2CC2)=N1", "tautomer_b": "COC(=O)c1nc(O)cc(C2CC2)n1", "delta_h_a_to_b_kj_per_mol": -96, "delta_g_a_to_b_kj_per_mol": -92}